Conformers (computed, gas phase, atoms numbered as in the SMILES, hydrogens last, ±0.1 kcal/mol)

COCOC(=O)OCc1ccc([N+](=O)[O-])cc1

conformer	shape	relative energy (kcal/mol)
1	C1-O2-C3-O4 67°; O2-C3-O4-C5 83°; C3-O4-C5-O6 7°; O4-C5-O7-C8 178°; C5-O7-C8-C9 -84°	0.00
2	C1-O2-C3-O4 71°; O2-C3-O4-C5 -179°; C3-O4-C5-O6 -1°; O4-C5-O7-C8 -177°; C5-O7-C8-C9 82°	0.82
3	C1-O2-C3-O4 -70°; O2-C3-O4-C5 -85°; C3-O4-C5-O6 -8°; O4-C5-O7-C8 179°; C5-O7-C8-C9 176°	0.85
4	C1-O2-C3-O4 -69°; O2-C3-O4-C5 -177°; C3-O4-C5-O6 1°; O4-C5-O7-C8 -177°; C5-O7-C8-C9 82°	0.90
5	C1-O2-C3-O4 -69°; O2-C3-O4-C5 -85°; C3-O4-C5-O6 -7°; O4-C5-O7-C8 178°; C5-O7-C8-C9 178°	1.12

COc1ccc(COC(=O)OCB(O)O)cc1

conformer	shape	relative energy (kcal/mol)
1	C1-O2-C3-C4 179°; C5-C6-C7-O8 -105°; C6-C7-O8-C9 77°; C7-O8-C9-O10 7°; O8-C9-O11-C12 -174°; hydrogen bond O15-H···O10 1.89 Å	0.00
2	C1-O2-C3-C4 0°; C5-C6-C7-O8 -82°; C6-C7-O8-C9 -82°; C7-O8-C9-O10 -5°; O8-C9-O11-C12 180°	1.44
3	C1-O2-C3-C4 -178°; C5-C6-C7-O8 148°; C6-C7-O8-C9 -69°; C7-O8-C9-O10 175°; O8-C9-O11-C12 179°	2.46

COc1ccc(COC(=O)OCC(=O)O)cc1

conformer	shape	relative energy (kcal/mol)
1	C1-O2-C3-C4 -1°; C5-C6-C7-O8 81°; C6-C7-O8-C9 83°; C7-O8-C9-O10 3°; O8-C9-O11-C12 -175°	0.00
2	C1-O2-C3-C4 0°; C5-C6-C7-O8 -98°; C6-C7-O8-C9 -179°; C7-O8-C9-O10 1°; O8-C9-O11-C12 176°	0.77
3	C1-O2-C3-C4 179°; C5-C6-C7-O8 -124°; C6-C7-O8-C9 -179°; C7-O8-C9-O10 -3°; O8-C9-O11-C12 -175°	0.98
4	C1-O2-C3-C4 180°; C5-C6-C7-O8 27°; C6-C7-O8-C9 73°; C7-O8-C9-O10 6°; O8-C9-O11-C12 172°	1.04
5	C1-O2-C3-C4 -179°; C5-C6-C7-O8 -77°; C6-C7-O8-C9 -82°; C7-O8-C9-O10 -4°; O8-C9-O11-C12 179°	2.03

COc1ccc(COC(=O)OCCC#N)cc1

conformer	shape	relative energy (kcal/mol)
1	C1-O2-C3-C4 1°; C5-C6-C7-O8 -99°; C6-C7-O8-C9 81°; C7-O8-C9-O10 6°; O8-C9-O11-C12 180°	0.00
2	C1-O2-C3-C4 -180°; C5-C6-C7-O8 -80°; C6-C7-O8-C9 -83°; C7-O8-C9-O10 -5°; O8-C9-O11-C12 -180°	0.21
3	C1-O2-C3-C4 179°; C5-C6-C7-O8 -98°; C6-C7-O8-C9 83°; C7-O8-C9-O10 5°; O8-C9-O11-C12 180°	0.35
4	C1-O2-C3-C4 178°; C5-C6-C7-O8 -80°; C6-C7-O8-C9 -82°; C7-O8-C9-O10 -6°; O8-C9-O11-C12 -180°	0.47
5	C1-O2-C3-C4 -180°; C5-C6-C7-O8 91°; C6-C7-O8-C9 -180°; C7-O8-C9-O10 0°; O8-C9-O11-C12 -179°	1.21

COc1ccc(COC(=O)OCN(C)C)cc1

conformer	shape	relative energy (kcal/mol)
1	C1-O2-C3-C4 1°; C5-C6-C7-O8 -74°; C6-C7-O8-C9 -77°; C7-O8-C9-O10 -9°; O8-C9-O11-C12 -172°	0.00
2	C1-O2-C3-C4 179°; C5-C6-C7-O8 77°; C6-C7-O8-C9 82°; C7-O8-C9-O10 4°; O8-C9-O11-C12 -180°	0.63
3	C1-O2-C3-C4 -179°; C5-C6-C7-O8 99°; C6-C7-O8-C9 -83°; C7-O8-C9-O10 -4°; O8-C9-O11-C12 180°	0.76
4	C1-O2-C3-C4 -1°; C5-C6-C7-O8 100°; C6-C7-O8-C9 179°; C7-O8-C9-O10 0°; O8-C9-O11-C12 180°	1.57
5	C1-O2-C3-C4 1°; C5-C6-C7-O8 -82°; C6-C7-O8-C9 180°; C7-O8-C9-O10 0°; O8-C9-O11-C12 180°	1.63

COc1ccc(COC(=O)OCN)cc1

conformer	shape	relative energy (kcal/mol)
1	C1-O2-C3-C4 180°; C5-C6-C7-O8 -98°; C6-C7-O8-C9 83°; C7-O8-C9-O10 4°; O8-C9-O11-C12 -180°	0.00
2	C1-O2-C3-C4 0°; C5-C6-C7-O8 -87°; C6-C7-O8-C9 -85°; C7-O8-C9-O10 -5°; O8-C9-O11-C12 179°	0.02
3	C1-O2-C3-C4 180°; C5-C6-C7-O8 -80°; C6-C7-O8-C9 -83°; C7-O8-C9-O10 -4°; O8-C9-O11-C12 180°	0.56
4	C1-O2-C3-C4 180°; C5-C6-C7-O8 -77°; C6-C7-O8-C9 180°; C7-O8-C9-O10 0°; O8-C9-O11-C12 -180°	0.82
5	C1-O2-C3-C4 180°; C5-C6-C7-O8 -91°; C6-C7-O8-C9 176°; C7-O8-C9-O10 -1°; O8-C9-O11-C12 180°	0.86